# Effects of one substituent, computed (gas phase, 298.15 K, from a machine-learned potential, ±2 kJ/mol)

## Bond dissociation enthalpy

| substituent | molecule | product | bond dissociation enthalpy (kJ/mol) |
| --- | --- | --- | --- |
| amino | NC(Cc1ccc(Cl)cc1)C(=O)O | N[C](Cc1ccc(Cl)cc1)C(=O)O + [H] | 332.3 |
| vinyl | C=CC(Cc1ccc(Cl)cc1)C(=O)O | C=C[C](Cc1ccc(Cl)cc1)C(=O)O + [H] | 335.6 |
| difluoromethyl | O=C(O)C(Cc1ccc(Cl)cc1)C(F)F | O=C(O)[C](Cc1ccc(Cl)cc1)C(F)F + [H] | 395.2 |
| acetoxy | CC(=O)OC(Cc1ccc(Cl)cc1)C(=O)O | CC(=O)O[C](Cc1ccc(Cl)cc1)C(=O)O + [H] | 388.0 |
| dihydroxyboryl | O=C(O)C(Cc1ccc(Cl)cc1)B(O)O | O=C(O)[C](Cc1ccc(Cl)cc1)B(O)O + [H] | 369.3 |
| methylthio | CSC(Cc1ccc(Cl)cc1)C(=O)O | CS[C](Cc1ccc(Cl)cc1)C(=O)O + [H] | 358.7 |
| H | O=C(O)CCc1ccc(Cl)cc1 | O=C(O)[CH]Cc1ccc(Cl)cc1 + [H] | 394.5 |

## Deprotonation enthalpy

| substituent | molecule | product | deprotonation enthalpy (kJ/mol) |
| --- | --- | --- | --- |
| H | CC(C(=O)O)C(F)(F)F | C[C-](C(=O)O)C(F)(F)F | 1474.9 |
| chloromethyl | O=C(O)C(CCCl)C(F)(F)F | O=C(O)[C-](CCCl)C(F)(F)F | 1435.9 |
| 2-thienyl | O=C(O)C(Cc1cccs1)C(F)(F)F | O=C(O)[C-](Cc1cccs1)C(F)(F)F | 1447.8 |
| hydroxymethyl | O=C(O)C(CCO)C(F)(F)F | O=C(O)[C-](CCO)C(F)(F)F | 1429.4 |
| methoxymethyl | COCCC(C(=O)O)C(F)(F)F | COCC[C-](C(=O)O)C(F)(F)F | 1462.9 |
| 4-cyanophenyl | N#Cc1ccc(CC(C(=O)O)C(F)(F)F)cc1 | N#Cc1ccc(C[C-](C(=O)O)C(F)(F)F)cc1 | 1415.7 |
| 4-aminophenyl | Nc1ccc(CC(C(=O)O)C(F)(F)F)cc1 | Nc1ccc(C[C-](C(=O)O)C(F)(F)F)cc1 | 1459.0 |

## Proton affinity

| substituent | molecule | product | proton affinity (kJ/mol) |
| --- | --- | --- | --- |
| 2-oxopropyl | C#CCC(N)(O)CC(C)=O | C#CCC([NH3+])(O)CC(C)=O | 942.8 |
| methyl | C#CCC(C)(N)O | C#CCC(C)([NH3+])O | 912.2 |
| allyl | C#CCC(N)(O)CC=C | C#CCC([NH3+])(O)CC=C | 925.3 |
| ethyl | C#CCC(N)(O)CC | C#CCC([NH3+])(O)CC | 915.4 |
| H | C#CCC(N)O | C#CCC([NH3+])O | 897.3 |
| chloromethyl | C#CCC(N)(O)CCl | C#CCC([NH3+])(O)CCl | 905.8 |